Conformers, computed (gas phase, atoms numbered as in the SMILES, hydrogens last, machine-learned potential, ±0.4 kJ/mol)

**CN[C@]1(C(F)F)CCO[C@@]2(F)CNCSC[C@H]21**

conformer: shape, ΔE (kJ/mol)
- 1: C1-N2-C3-C4 56°; N2-C3-C4-F5 38°, 0.00
- 2: C1-N2-C3-C4 171°; N2-C3-C4-F5 -72°, 3.77
- 3: C1-N2-C3-C4 -81°; N2-C3-C4-F5 -75°, 10.80
- 4: C1-N2-C3-C4 52°; N2-C3-C4-F5 -80°, 12.06
- 5: C1-N2-C3-C4 -180°; N2-C3-C4-F5 178°, 15.71

**CN[C@]1(C(F)F)CCO[C@@]2(F)CNCSC[C@@H]21**

- 1: C1-N2-C3-C4 74°; N2-C3-C4-F5 176°, 0.00
- 2: C1-N2-C3-C4 61°; N2-C3-C4-F5 61°, 2.83
- 3: C1-N2-C3-C4 80°; N2-C3-C4-F5 -76°; N2 on C3 axial; C4 on C3 equatorial; F11 on C10 axial; C12 on C10 equatorial; C16 on C17 equatorial, 9.23
- 4: C1-N2-C3-C4 79°; N2-C3-C4-F5 57°, 10.97
- 5: C1-N2-C3-C4 -55°; N2-C3-C4-F5 -48°, 11.27

**CN[C@]1(/C(N)=N/[C@H]2CCC[C@@H]3[C@H]2C[C@H]3OC)C[C@@H]1C**

- 1: C1-N2-C3-C4 -79°; N2-C3-C4-N5 -18°; C3-C4-N5-H24 -157°; C4-N6-C7-C8 153°; C13-C14-O15-C16 177°, 0.00
- 2: C1-N2-C3-C4 -78°; N2-C3-C4-N5 -33°; C3-C4-N5-H24 19°; C4-N6-C7-C8 156°; C13-C14-O15-C16 177°, 0.65
- 3: C1-N2-C3-C4 -80°; N2-C3-C4-N5 -17°; C3-C4-N5-H24 -157°; C4-N6-C7-C8 153°; C13-C14-O15-C16 -74°, 6.54
- 4: C1-N2-C3-C4 -79°; N2-C3-C4-N5 -20°; C3-C4-N5-H24 -11°; C4-N6-C7-C8 151°; C13-C14-O15-C16 178°, 11.97
- 5: C1-N2-C3-C4 74°; N2-C3-C4-N5 -162°; C3-C4-N5-H24 -15°; C4-N6-C7-C8 154°; C13-C14-O15-C16 176°, 12.34

**CN[C@]1(/C(N)=N/[C@H]2CCC[C@@H]3[C@@H]2C[C@@H]3OC)C[C@@H]1C**

- 1: C1-N2-C3-C4 -80°; N2-C3-C4-N5 -15°; C3-C4-N5-H24 -155°; C4-N6-C7-C8 159°; C13-C14-O15-C16 180°; N6 on C7 equatorial; C14 on C11 equatorial; C13 on C12 equatorial, 0.00
- 2: C1-N2-C3-C4 -80°; N2-C3-C4-N5 -15°; C3-C4-N5-H24 -16°; C4-N6-C7-C8 84°; C13-C14-O15-C16 81°; N6 on C7 equatorial; C14 on C11 equatorial; C13 on C12 equatorial, 1.62
- 3: C1-N2-C3-C4 -70°; N2-C3-C4-N5 165°; C3-C4-N5-H24 25°; C4-N6-C7-C8 157°; C13-C14-O15-C16 80°; N6 on C7 equatorial; C14 on C11 equatorial; C13 on C12 equatorial, 8.08
- 4: C1-N2-C3-C4 -62°; N2-C3-C4-N5 -32°; C3-C4-N5-H24 163°; C4-N6-C7-C8 88°; C13-C14-O15-C16 -180°; N6 on C7 equatorial; C14 on C11 equatorial; C13 on C12 equatorial, 10.92
- 5: C1-N2-C3-C4 85°; N2-C3-C4-N5 28°; C3-C4-N5-H24 -16°; C4-N6-C7-C8 163°; C13-C14-O15-C16 175°; hydrogen bond N5-H···N2 2.17 Å, 13.16